# Conformers of Cc1ccc(C(=O)[C@](C)(CO)C[Si](C)(C)C)c(N)n1, computed (gas phase, atoms numbered as in the SMILES, hydrogens last, machine-learned potential, ±0.004 eV)

conformer: shape, ΔE (eV)
1: C4-C5-C6-O7 171°; C5-C6-C8-C9 -57°; C6-C8-C10-O11 61°; C8-C10-O11-H30 -72°; C6-C8-C12-Si13 41°; hydrogen bond O11-H···O7 2.09 Å; hydrogen bond N18-H···O7 1.88 Å, 0.000
2: C4-C5-C6-O7 176°; C5-C6-C8-C9 -61°; C6-C8-C10-O11 -65°; C8-C10-O11-H30 68°; C6-C8-C12-Si13 -160°; hydrogen bond O11-H···O7 2.06 Å; hydrogen bond N18-H···O7 1.88 Å, 0.022
3: C4-C5-C6-O7 178°; C5-C6-C8-C9 -59°; C6-C8-C10-O11 -66°; C8-C10-O11-H30 69°; C6-C8-C12-Si13 168°; hydrogen bond O11-H···O7 2.04 Å; hydrogen bond N18-H···O7 1.87 Å, 0.050
4: C4-C5-C6-O7 -167°; C5-C6-C8-C9 -73°; C6-C8-C10-O11 -178°; C8-C10-O11-H30 83°; C6-C8-C12-Si13 61°; hydrogen bond N18-H···O7 1.88 Å, 0.103
5: C4-C5-C6-O7 171°; C5-C6-C8-C9 -57°; C6-C8-C10-O11 -179°; C8-C10-O11-H30 179°; C6-C8-C12-Si13 44°; hydrogen bond N18-H···O7 1.87 Å, 0.107